# Conformers (computed, gas phase, atoms numbered as in the SMILES, hydrogens last, from a machine-learned potential, ±0.4 kJ/mol)

## NC[C@H]1O[C@H]1[N+](=O)[O-]

conformer: shape | relative energy (kJ/mol)
1: H9-N1-C2-C3 172°; N1-C2-C3-O4 79°; O4-C5-N6-O7 5° | 0.00
2: H9-N1-C2-C3 -165°; N1-C2-C3-O4 -161°; O4-C5-N6-O7 1° | 0.25
3: H9-N1-C2-C3 -61°; N1-C2-C3-O4 73°; O4-C5-N6-O7 7° | 1.72
4: H9-N1-C2-C3 157°; N1-C2-C3-O4 -168°; O4-C5-N6-O7 -168° | 5.19
5: H9-N1-C2-C3 65°; N1-C2-C3-O4 -41°; O4-C5-N6-O7 -28° | 8.35

## NC[C@H]1O[C@@H]1[N+](=O)[O-]

1: H9-N1-C2-C3 -173°; N1-C2-C3-O4 -41°; O4-C5-N6-O7 -28° | 0.00
2: H9-N1-C2-C3 63°; N1-C2-C3-O4 73°; O4-C5-N6-O7 -28° | 5.32
3: H9-N1-C2-C3 -67°; N1-C2-C3-O4 79°; O4-C5-N6-O7 -27° | 5.34
4: H9-N1-C2-C3 -165°; N1-C2-C3-O4 -165°; O4-C5-N6-O7 -26° | 7.58
5: H9-N1-C2-C3 58°; N1-C2-C3-O4 -162°; O4-C5-N6-O7 -27° | 7.72

## CC(=O)CC[C@H](N)CO

1: C1-C2-C4-C5 178°; C2-C4-C5-C6 -88°; C4-C5-C6-N7 -174°; C5-C6-N7-H18 -74°; C5-C6-C8-O9 63°; hydrogen bond O9-H···O3 1.94 Å | 0.00
2: C1-C2-C4-C5 -168°; C2-C4-C5-C6 65°; C4-C5-C6-N7 174°; C5-C6-N7-H18 46°; C5-C6-C8-O9 58°; hydrogen bond O9-H···N7 2.27 Å | 3.70
3: C1-C2-C4-C5 -51°; C2-C4-C5-C6 -74°; C4-C5-C6-N7 -172°; C5-C6-N7-H18 166°; C5-C6-C8-O9 61°; hydrogen bond O9-H···N7 2.22 Å | 7.05
4: C1-C2-C4-C5 -178°; C2-C4-C5-C6 177°; C4-C5-C6-N7 -62°; C5-C6-N7-H18 -62°; C5-C6-C8-O9 -179° | 8.87
5: C1-C2-C4-C5 -178°; C2-C4-C5-C6 178°; C4-C5-C6-N7 -61°; C5-C6-N7-H18 -174°; C5-C6-C8-O9 179° | 10.16

## CC(=O)Oc1ccc(C(C)(C)C)[nH]1

1: C1-C2-O4-C5 -180°; C2-O4-C5-C6 180°; C7-C8-C9-C10 0°; hydrogen bond N13-H···O3 2.03 Å | 0.00
2: C1-C2-O4-C5 180°; C2-O4-C5-C6 -178°; C7-C8-C9-C10 179°; hydrogen bond N13-H···O3 2.03 Å | 4.58
3: C1-C2-O4-C5 -180°; C2-O4-C5-C6 0°; C7-C8-C9-C10 -120° | 8.22
4: C1-C2-O4-C5 2°; C2-O4-C5-C6 -86°; C7-C8-C9-C10 0° | 19.65

## NCc1cc2ccc(C(N)=O)cc2o1

1: H15-N1-C2-C3 56°; N1-C2-C3-C4 -115°; C7-C8-C9-N10 -17°; C8-C9-N10-H22 -23° | 0.00
2: H15-N1-C2-C3 60°; N1-C2-C3-C4 115°; C7-C8-C9-N10 160°; C8-C9-N10-H22 -24° | 0.94
3: H15-N1-C2-C3 -170°; N1-C2-C3-C4 11°; C7-C8-C9-N10 -19°; C8-C9-N10-H22 -22° | 2.67

## Nc1ccc([C@H](CBr)C(=O)O)cc1

1: H14-N1-C2-C3 -157°; C4-C5-C6-C7 -111°; C5-C6-C7-Br8 173°; C5-C6-C9-O10 84°; C6-C9-O11-H21 177° | 0.00
2: H14-N1-C2-C3 -157°; C4-C5-C6-C7 -114°; C5-C6-C7-Br8 66°; C5-C6-C9-O10 96°; C6-C9-O11-H21 177° | 3.51
3: H14-N1-C2-C3 157°; C4-C5-C6-C7 61°; C5-C6-C7-Br8 176°; C5-C6-C9-O10 -98°; C6-C9-O11-H21 -179° | 5.08
4: H14-N1-C2-C3 157°; C4-C5-C6-C7 60°; C5-C6-C7-Br8 66°; C5-C6-C9-O10 -94°; C6-C9-O11-H21 -178° | 8.87